Geometry of CC(=O)Oc1ccc2nc(C#N)[nH]c2c1, C10H7N3O2 (calculated, gas phase, Å, at the energy minimum)

22
CC(=O)Oc1ccc2nc(C#N)[nH]c2c1
H -3.0208 4.0554 0.1300
C 1.2846 -0.6259 0.0866
C -0.8659 0.1681 -0.3865
H 3.2965 0.0273 0.4151
H -0.9161 -3.2262 -0.0581
C 0.4649 0.4685 -0.1800
C -0.5411 -2.2145 -0.0895
C -1.8811 2.2712 0.0503
O -1.7878 1.1507 -0.7253
C 4.2159 -2.5017 0.8294
C 2.8928 -2.0532 0.5361
C -2.9503 3.1694 -0.4897
C -1.3714 -1.1422 -0.3452
N 2.6293 -0.7199 0.3500
H -3.9006 2.6401 -0.5013
O -1.1998 2.4793 1.0127
H -2.4266 -1.2847 -0.5243
H -2.7127 3.4428 -1.5155
N 1.8439 -2.8243 0.4156
C 0.8127 -1.9485 0.1328
N 5.3052 -2.8146 1.0636
H 0.8283 1.4830 -0.2068

Rotational constants (GHz): 1.934, 0.286, 0.256